Geometry (calculated, gas phase, Å, at the energy minimum)

N#Cc1ccc(/C=C\CS)cc1, C10H9NS

21
N#Cc1ccc(/C=C\CS)cc1 C10H9NS
S -3.68 -0.29 -1.36
C 0.05 0.67 -0.50
H 1.36 -0.70 2.30
H -1.47 -1.26 -1.20
C 1.22 1.13 -1.09
N 4.64 1.75 -1.57
C 1.32 -0.19 1.35
H 1.19 1.66 -2.03
C -2.39 -1.35 -0.64
H -3.01 -1.39 1.46
H -2.78 -2.36 -0.78
H -3.24 0.86 -0.84
H 3.45 0.09 1.26
C 2.50 0.25 0.77
C -1.13 -0.51 1.39
C -2.20 -1.08 0.82
H -1.12 -0.44 2.47
C 3.66 1.38 -1.07
H -0.89 0.87 -0.99
C 2.45 0.91 -0.46
C 0.08 -0.01 0.72

Rotational constants (GHz): 1.927, 0.364, 0.315

N#Cc1ccc(/C=C\Cc2ccc(F)cc2)cc1, C16H12FN

30
N#Cc1ccc(/C=C\Cc2ccc(F)cc2)cc1 C16H12FN
C -0.45 1.84 2.85
C -1.72 0.37 1.34
C 0.31 -2.78 -3.26
H -1.04 0.22 -4.05
H -2.84 -1.19 0.55
C 0.69 2.54 3.23
H 2.65 1.80 0.56
C 1.81 2.51 2.40
C -0.94 -0.61 -2.05
H 0.41 -3.62 -1.29
C -0.49 1.09 1.67
H 0.62 0.58 -0.11
C -0.73 -1.70 0.24
H 0.21 -1.43 0.73
H 0.79 -3.62 -3.75
H -2.63 0.84 1.68
C 0.09 -2.77 -1.89
C -0.73 -0.61 -3.43
C -1.84 -0.81 0.72
H -1.32 1.86 3.49
C 3.00 3.23 2.78
C 0.64 1.10 0.84
H -0.95 -2.72 0.54
C -0.54 -1.69 -1.27
H 0.71 3.11 4.15
C 1.78 1.80 1.20
H -1.44 0.23 -1.59
C -0.11 -1.70 -4.01
N 3.95 3.81 3.08
F 0.10 -1.70 -5.33

Rotational constants (GHz): 0.811, 0.179, 0.158

N#Cc1ccc(/C=C/Cc2ccc(N)cc2)cc1, C16H14N2

32
N#Cc1ccc(/C=C/Cc2ccc(N)cc2)cc1 C16H14N2
C -3.63 -1.24 -1.42
H -2.81 -0.88 -3.37
H -1.78 2.71 0.61
H 0.72 2.64 0.62
C -2.84 -0.55 -2.34
N -4.34 -2.39 -1.80
C -3.65 -0.80 -0.09
H -1.49 1.07 -2.68
C 1.97 0.21 0.74
C -2.90 0.30 0.29
C -2.11 1.00 -0.63
C 0.62 0.57 0.29
C 3.79 -1.40 0.73
H -2.92 0.63 1.32
H 4.63 1.34 2.54
H 4.19 -2.35 0.42
H -4.58 -2.41 -2.77
H -4.25 -1.33 0.64
N 6.95 -1.23 2.23
C -1.27 2.17 -0.19
H -1.18 2.88 -1.02
C 5.88 -0.93 1.91
C 4.56 -0.54 1.51
C 2.51 -1.02 0.35
C 0.11 1.81 0.28
H 1.91 -1.69 -0.26
H 0.02 -0.25 -0.09
H 2.35 2.00 1.88
C 4.03 0.69 1.92
C -2.10 0.55 -1.94
H -5.13 -2.59 -1.22
C 2.75 1.05 1.54

Rotational constants (GHz): 1.059, 0.151, 0.139

N#Cc1ccc(/C=C\Cc2ccc(N)cc2)cc1, C16H14N2

32
N#Cc1ccc(/C=C\Cc2ccc(N)cc2)cc1 C16H14N2
H -0.36 4.91 3.40
C 0.88 -0.86 1.40
H -0.06 -1.34 1.10
C -0.28 2.34 3.11
C -1.83 -1.24 -2.05
H 2.65 -1.75 -1.47
N -4.10 -2.81 -4.21
H -0.60 -0.13 -0.71
C 1.94 -1.12 0.38
C 0.00 1.01 2.85
H 2.96 -0.99 0.72
H -2.70 -0.62 -1.89
C 1.76 -1.53 -0.88
C 0.49 -1.78 -1.57
H 1.28 -3.44 -2.68
C 0.41 -2.82 -2.50
N -0.29 4.67 2.42
C 0.67 2.95 1.00
C 0.95 1.61 0.75
C -3.12 -2.59 -3.64
C -0.77 -3.10 -3.17
C -1.90 -2.31 -2.94
H 1.44 1.34 -0.18
H 0.29 5.33 1.93
H -0.26 0.26 3.59
H 0.94 3.70 0.27
H 1.18 -1.32 2.34
C 0.05 3.33 2.19
H -0.82 -3.92 -3.88
C 0.62 0.61 1.66
H -0.77 2.62 4.04
C -0.65 -0.98 -1.37

Rotational constants (GHz): 0.799, 0.185, 0.163

N#Cc1ccc(C/C=C\C(F)F)cc1, C11H9F2N

23
N#Cc1ccc(C/C=C\C(F)F)cc1 C11H9F2N
F -2.32 3.60 2.20
F -0.24 2.95 1.98
C -0.06 -1.50 -1.48
C 2.22 -0.65 -0.13
H -2.21 -0.63 1.22
H 0.99 0.94 0.63
H -0.95 -1.83 -2.00
C -1.41 0.42 -0.52
H -2.27 1.16 2.80
H 3.11 -0.32 0.39
C 1.03 0.06 -0.01
H -1.53 3.03 0.47
C -1.51 2.74 1.51
N 4.47 -3.12 -1.18
C 3.49 -2.52 -1.07
C -1.93 1.34 1.78
C -0.12 -0.36 -0.68
H -1.24 1.45 -0.83
H -2.16 0.00 -1.19
C 1.12 -2.22 -1.61
C 2.26 -1.79 -0.93
C -1.90 0.35 0.89
H 1.16 -3.10 -2.23

Rotational constants (GHz): 1.847, 0.272, 0.245

N#Cc1ccc(C/C=C/C(N)=O)cc1, C11H10N2O

24
N#Cc1ccc(C/C=C/C(N)=O)cc1 C11H10N2O
N -2.40 2.54 1.80
H 1.60 -2.79 1.50
C -1.68 1.03 0.09
C -2.72 1.96 0.61
H 1.41 0.80 -1.89
H -0.46 -2.44 0.18
H 3.47 0.45 -0.58
H -0.78 0.87 0.67
C 1.45 0.01 -1.15
C 2.61 -0.17 -0.41
C 3.86 -1.39 1.31
H -0.70 -0.19 -2.72
H -1.54 2.35 2.27
C 2.66 -1.19 0.55
H -3.05 3.18 2.21
C -0.93 -0.56 -1.72
H -1.46 -1.51 -1.87
C 1.55 -2.01 0.76
C 0.33 -0.80 -0.95
N 4.82 -1.54 1.94
C 0.40 -1.81 0.01
C -1.88 0.40 -1.07
O -3.76 2.20 0.03
H -2.81 0.61 -1.59

Rotational constants (GHz): 1.398, 0.307, 0.277